# Computed bonds broken and formed (gas phase, 298.15 K, bond dissociation enthalpies in kJ/mol, ±2 kJ/mol)

COC=CC#N + N -> CN + N#CC=CO; broken C-O in COC=CC#N 268.0, N-H in N 448.6; formed C-N in CN 352.4, O-H in N#CC=CO 364.8; ΔH 716.6 - 717.2 = -0.6 kJ/mol

CC(=O)CC1=NOCC1 + Cl -> CC(=O)C(Cl)C1=NOCC1 + [H][H]; broken C-H in CC(=O)CC1=NOCC1 338.9, Cl-H in Cl 431.1; formed C-Cl in CC(=O)C(Cl)C1=NOCC1 258.5, H-H in [H][H] 435.4; ΔH 770.0 - 693.9 = 76.1 kJ/mol